Bond strengths, calculated (isolated molecules, 298.15 K, ±1.8 kJ/mol):

Oc1ccc(Cl)s1:

| bond | radicals formed | bond dissociation enthalpy (kJ/mol) |
| --- | --- | --- |
| C-H | Oc1c[c]c(Cl)s1 + hydrogen atom, [H] | 489 |
| C-H | Oc1[c]cc(Cl)s1 + hydrogen atom, [H] | 487 |
| C-O | hydroxyl radical, [OH] + Clc1cc[c]s1 | 462 |
| C-Cl | Oc1cc[c]s1 + chlorine atom, [Cl] | 409 |
| O-H | [O]c1ccc(Cl)s1 + hydrogen atom, [H] | 288 |

2-silylthiophene, [SiH3]c1cccs1:

| bond | radicals formed | bond dissociation enthalpy (kJ/mol) |
| --- | --- | --- |
| C-H | [SiH3]c1cc[c]s1 + hydrogen atom, [H] | 491 |
| C-H | [SiH3]c1c[c]cs1 + hydrogen atom, [H] | 483 |
| C-H | [SiH3]c1[c]ccs1 + hydrogen atom, [H] | 480 |
| C-Si | [SiH3] + [c]1cccs1 | 445 |
| Si-H | [SiH2]c1cccs1 + hydrogen atom, [H] | 378 |

thiophene, c1ccsc1:

| bond | radicals formed | bond dissociation enthalpy (kJ/mol) |
| --- | --- | --- |
| C-H | [c]1cccs1 + hydrogen atom, [H] | 493 |
| C-H | [c]1ccsc1 + hydrogen atom, [H] | 483 |

Brc1ccncn1:

| bond | radicals formed | bond dissociation enthalpy (kJ/mol) |
| --- | --- | --- |
| C-H | Brc1[c]cncn1 + hydrogen atom, [H] | 483 |
| C-H | Brc1ccn[c]n1 + hydrogen atom, [H] | 458 |
| C-H | Brc1c[c]ncn1 + hydrogen atom, [H] | 449 |
| C-Br | bromine atom, [Br] + [c]1ccncn1 | 320 |

C#Cc1ccncn1:

| bond | radicals formed | bond dissociation enthalpy (kJ/mol) |
| --- | --- | --- |
| C-H | [C]#Cc1ccncn1 + hydrogen atom, [H] | 560 |
| C-C | [C]#C + [c]1ccncn1 | 552 |
| C-H | C#Cc1[c]cncn1 + hydrogen atom, [H] | 481 |
| C-H | C#Cc1ccn[c]n1 + hydrogen atom, [H] | 456 |
| C-H | C#Cc1c[c]ncn1 + hydrogen atom, [H] | 448 |